## Bond dissociation enthalpies (calculated, isolated molecules, 298.15 K, ±0.02 eV)

### CCOc1cnoc1C

bond,radicals formed,bond dissociation enthalpy (eV)
C-O,[CH2]C (ethyl radical) + Cc1oncc1[O],2.628
C-H,[CH2]c1oncc1OCC + [H] (hydrogen atom),3.759
C-C,[CH3] (methyl radical) + [CH2]Oc1cnoc1C,3.854
C-H,C[CH]Oc1cnoc1C + [H] (hydrogen atom),4.164
C-H,[CH2]COc1cnoc1C + [H] (hydrogen atom),4.463
C-O,CC[O] + Cc1[c]cno1,4.502
C-C,CCOc1[c]onc1 + [CH3] (methyl radical),4.867
C-H,CCOc1[c]noc1C + [H] (hydrogen atom),5.049

### FC(F)(F)C1OC1S

bond,radicals formed,bond dissociation enthalpy (eV)
C-S,FC(F)(F)C1[CH]O1 + [SH] (sulfanyl radical),3.473
S-H,FC(F)(F)C1OC1[S] + [H] (hydrogen atom),3.779
C-H,FC(F)(F)C1O[C]1S + [H] (hydrogen atom),4.378
C-C,F[C](F)F + SC1[CH]O1,4.387
C-H,FC(F)(F)[C]1OC1S + [H] (hydrogen atom),4.570
C-F,[F] (fluorine atom) + F[C](F)C1OC1S,5.434

### Fc1cc(F)on1

bond,radicals formed,bond dissociation enthalpy (eV)
C-H,Fc1[c]c(F)on1 + [H] (hydrogen atom),5.400
C-F,[F] (fluorine atom) + Fc1c[c]no1,5.519
C-F,Fc1c[c]on1 + [F] (fluorine atom),5.623